# Vibrations (computed, gas phase, harmonic)

## CSc1ccc(/C=N\C2CCCC2)s1, C11H15NS2

Vibrational wavenumbers, cm⁻¹: 17, 36, 46, 66, 84, 111, 146, 167, 180, 195, 270, 305, 335, 354, 417, 487, 539, 561, 581, 616, 641, 721, 722, 746, 784, 813, 822, 865, 888, 899, 916, 926, 944, 966, 976, 992, 998, 1009, 1030, 1062, 1084, 1112, 1135, 1200, 1201, 1236, 1246, 1257, 1300, 1318, 1339, 1348, 1348, 1353, 1356, 1380, 1435, 1465, 1472, 1484, 1487, 1489, 1496, 1517, 1557, 1667, 3030, 3041, 3048, 3051, 3058, 3062, 3094, 3097, 3109, 3111, 3121, 3149, 3151, 3219, 3241
Zero-point energy: 150.2 kcal/mol
Entropy at 298.15 K (vibrations below 60 cm^-1 counted as 60): 511.1 J/(mol K)
Rotational constants (GHz): 1.753, 0.211, 0.205

## CSc1ccc(C=O)cc1N[C@H](c1ccc(F)cc1)S(N)(=O)=O, C15H15FN2O3S2

Vibrational wavenumbers, cm⁻¹: 23, 31, 45, 48, 57, 68, 75, 87, 132, 140, 161, 165, 176, 188, 209, 229, 250, 260, 288, 324, 350, 361, 380, 404, 422, 426, 456, 470, 482, 509, 518, 540, 560, 589, 595, 612, 638, 649, 703, 719, 722, 735, 751, 778, 788, 830, 834, 835, 857, 871, 900, 923, 968, 969, 978, 984, 995, 1018, 1023, 1033, 1074, 1086, 1109, 1130, 1151, 1172, 1178, 1193, 1224, 1246, 1270, 1280, 1305, 1312, 1321, 1324, 1348, 1360, 1416, 1418, 1447, 1465, 1467, 1474, 1493, 1536, 1551, 1593, 1617, 1643, 1644, 1658, 1754, 2937, 2993, 3048, 3143, 3149, 3182, 3193, 3196, 3202, 3208, 3217, 3221, 3466, 3532, 3650
Zero-point energy: 178.3 kcal/mol
Entropy at 298.15 K (vibrations below 60 cm^-1 counted as 60): 651.6 J/(mol K)
Rotational constants (GHz): 0.247, 0.189, 0.132